## Calculated tautomeric equilibria (isolated molecules, 298.15 K, ±0.4 kcal/mol)

| tautomer A | tautomer B | ΔH (A to B) (kcal/mol) | ΔG (A to B) (kcal/mol) |
| --- | --- | --- | --- |
| C#CN1CCC(C=O)CC1 | C#CN1CCC(=CO)CC1 | 7.8 | 7.9 |
| CC(C)(C)NC(=O)NCl | CC(C)(C)NC(O)=NCl | 7.9 | 7.8 |
| CC(C)(C)NC(=O)NCl | CC(C)(C)N=C(O)NCl | 19.4 | 19.2 |
| CC(=O)N=CNC(C)=O | C=C(O)NC=NC(C)=O | 18.5 | 19.3 |
| CC(=O)N=CNC(C)=O | C=C(O)N=CN=C(C)O | 25.1 | 26.1 |
| CC(=O)N=CNC(C)=O | C=C(O)N=CNC(C)=O | 17.0 | 17.1 |
| CC(=O)N=CNC(C)=O | C=C(O)N=CNC(=C)O | 36.3 | 37.6 |
| CCc1cncc(O)c1 | CC=C1C=NC=C(O)C1 | 25.9 | 25.0 |
| CCc1cncc(O)c1 | CC=C1C=NCC(O)=C1 | 22.0 | 21.6 |
| CCc1cncc(O)c1 | CCC1=CC(=O)CN=C1 | 16.3 | 15.8 |
| CCc1cncc(O)c1 | CC=C1C=NCC(=O)C1 | 19.7 | 18.9 |
| O=CCCc1cccc(Br)c1 | OC=CCc1cccc(Br)c1 | 8.8 | 8.6 |
| CNc1cc(N)nnc1OC(C)P(C)C | CNc1cc(=N)[nH]nc1OC(C)P(C)C | 8.9 | 9.0 |
| CNc1cc(N)nnc1OC(C)P(C)C | CN=c1cc(N)[nH]nc1OC(C)P(C)C | 14.6 | 14.6 |